## Calculated binding of pairs of molecules (isolated molecules, best geometry found, against the relaxed molecules far apart, ±0.004 eV)

pair: energy gained on contact (eV); closest contact
- C#CCF with Oc1ccccc1: 0.228; F···H 2.00 Å
- OCC[C@@H]1CS1 with Cl: 0.291; O···H 1.84 Å
- F[C@@H](Cl)CCl with CC(=O)O: 0.304; Cl···H 2.35 Å
- Br with CCl: 0.139; H···Cl 2.45 Å
- OC[C@@H](F)Br with Cl: 0.174; O···H 1.89 Å
- CCCC with OCCO: 0.109; H···H 2.32 Å
- CSC(=O)C=O with C1CCOC1: 0.231; H···O 2.37 Å
- c1ccncc1 with CC(N)=O: 0.328; N···H 2.04 Å